# Bond dissociation enthalpies, computed (gas phase, 298.15 K, machine-learned potential, ±0.02 eV)

## NC1CCC(C=O)CC1

bond,radicals formed,bond dissociation enthalpy (eV)
C-C,NC1CC[CH]CC1 + formyl radical ([CH]=O),3.597
C-N,amino radical ([NH2]) + O=CC1CC[CH]CC1,3.767
C-H,NC1CC[C](C=O)CC1 + hydrogen atom ([H]),3.771
C-H,NC1CCC([C]=O)CC1 + hydrogen atom ([H]),3.867
C-H,N[C]1CCC(C=O)CC1 + hydrogen atom ([H]),3.953
C-H,NC1C[CH]C(C=O)CC1 + hydrogen atom ([H]),4.309
C-H,NC1[CH]CC(C=O)CC1 + hydrogen atom ([H]),4.344
N-H,[NH]C1CCC(C=O)CC1 + hydrogen atom ([H]),4.378

## NC1CCC(Cc2ccccc2)CC1

bond,radicals formed,bond dissociation enthalpy (eV)
C-C,NC1CC[CH]CC1 + benzyl radical ([CH2]c1ccccc1),3.361
C-N,amino radical ([NH2]) + [CH]1CCC(Cc2ccccc2)CC1,3.764
C-H,NC1CCC([CH]c2ccccc2)CC1 + hydrogen atom ([H]),3.845
C-H,N[C]1CCC(Cc2ccccc2)CC1 + hydrogen atom ([H]),3.955
C-H,NC1CC[C](Cc2ccccc2)CC1 + hydrogen atom ([H]),4.228
C-H,NC1C[CH]C(Cc2ccccc2)CC1 + hydrogen atom ([H]),4.306
C-H,NC1[CH]CC(Cc2ccccc2)CC1 + hydrogen atom ([H]),4.318
N-H,[NH]C1CCC(Cc2ccccc2)CC1 + hydrogen atom ([H]),4.359
C-C,[CH2]C1CCC(N)CC1 + phenyl radical ([c]1ccccc1),4.482
C-H,NC1CCC(Cc2[c]cccc2)CC1 + hydrogen atom ([H]),4.873
C-H,NC1CCC(Cc2c[c]ccc2)CC1 + hydrogen atom ([H]),4.874
C-H,NC1CCC(Cc2cc[c]cc2)CC1 + hydrogen atom ([H]),4.893

## NC1CCC(S)CC1

bond,radicals formed,bond dissociation enthalpy (eV)
C-S,NC1CC[CH]CC1 + sulfanyl radical ([SH]),3.256
C-N,amino radical ([NH2]) + SC1CC[CH]CC1,3.763
S-H,NC1CCC([S])CC1 + hydrogen atom ([H]),3.804
C-H,N[C]1CCC(S)CC1 + hydrogen atom ([H]),3.952
C-H,NC1CC[C](S)CC1 + hydrogen atom ([H]),4.048
C-H,NC1C[CH]C(S)CC1 + hydrogen atom ([H]),4.317
C-H,NC1[CH]CC(S)CC1 + hydrogen atom ([H]),4.331
N-H,[NH]C1CCC(S)CC1 + hydrogen atom ([H]),4.372

## NCC1CCC(C(F)(F)F)CC1

bond,radicals formed,bond dissociation enthalpy (eV)
C-C,[CH2]N + FC(F)(F)C1CC[CH]CC1,3.549
C-N,amino radical ([NH2]) + [CH2]C1CCC(C(F)(F)F)CC1,3.713
C-H,N[CH]C1CCC(C(F)(F)F)CC1 + hydrogen atom ([H]),3.996
C-H,NC[C]1CCC(C(F)(F)F)CC1 + hydrogen atom ([H]),4.238
N-H,[NH]CC1CCC(C(F)(F)F)CC1 + hydrogen atom ([H]),4.307
C-H,NCC1CC[C](C(F)(F)F)CC1 + hydrogen atom ([H]),4.320
C-H,NCC1[CH]CC(C(F)(F)F)CC1 + hydrogen atom ([H]),4.321
C-H,NCC1C[CH]C(C(F)(F)F)CC1 + hydrogen atom ([H]),4.331
C-C,NCC1CC[CH]CC1 + F[C](F)F,4.397
C-F,NCC1CCC([C](F)F)CC1 + fluorine atom ([F]),5.546

## NCC1CCC(C=O)CC1

bond,radicals formed,bond dissociation enthalpy (eV)
C-C,[CH2]N + O=CC1CC[CH]CC1,3.545
C-C,NCC1CC[CH]CC1 + formyl radical ([CH]=O),3.604
C-N,amino radical ([NH2]) + [CH2]C1CCC(C=O)CC1,3.715
C-H,NCC1CC[C](C=O)CC1 + hydrogen atom ([H]),3.758
C-H,NCC1CCC([C]=O)CC1 + hydrogen atom ([H]),3.867
C-H,N[CH]C1CCC(C=O)CC1 + hydrogen atom ([H]),4.001
C-H,NC[C]1CCC(C=O)CC1 + hydrogen atom ([H]),4.233
N-H,[NH]CC1CCC(C=O)CC1 + hydrogen atom ([H]),4.302
C-H,NCC1[CH]CC(C=O)CC1 + hydrogen atom ([H]),4.307
C-H,NCC1C[CH]C(C=O)CC1 + hydrogen atom ([H]),4.308

## NCC1CCC(Cc2ccccc2)CC1

bond,radicals formed,bond dissociation enthalpy (eV)
C-C,NCC1CC[CH]CC1 + benzyl radical ([CH2]c1ccccc1),3.362
C-C,[CH2]N + [CH]1CCC(Cc2ccccc2)CC1,3.536
C-N,amino radical ([NH2]) + [CH2]C1CCC(Cc2ccccc2)CC1,3.704
C-H,NCC1CCC([CH]c2ccccc2)CC1 + hydrogen atom ([H]),3.964
C-H,N[CH]C1CCC(Cc2ccccc2)CC1 + hydrogen atom ([H]),4.001
C-H,NCC1CC[C](Cc2ccccc2)CC1 + hydrogen atom ([H]),4.237
C-H,NC[C]1CCC(Cc2ccccc2)CC1 + hydrogen atom ([H]),4.238
N-H,[NH]CC1CCC(Cc2ccccc2)CC1 + hydrogen atom ([H]),4.295
C-H,NCC1[CH]CC(Cc2ccccc2)CC1 + hydrogen atom ([H]),4.298
C-H,NCC1C[CH]C(Cc2ccccc2)CC1 + hydrogen atom ([H]),4.306
C-C,[CH2]C1CCC(CN)CC1 + phenyl radical ([c]1ccccc1),4.494
C-H,NCC1CCC(Cc2[c]cccc2)CC1 + hydrogen atom ([H]),4.874
C-H,NCC1CCC(Cc2c[c]ccc2)CC1 + hydrogen atom ([H]),4.875
C-H,NCC1CCC(Cc2cc[c]cc2)CC1 + hydrogen atom ([H]),4.896

## NCC1CCC(Cl)CC1

bond,radicals formed,bond dissociation enthalpy (eV)
C-C,[CH2]N + ClC1CC[CH]CC1,3.548
C-N,amino radical ([NH2]) + [CH2]C1CCC(Cl)CC1,3.714
C-Cl,NCC1CC[CH]CC1 + chlorine atom ([Cl]),3.752
C-H,N[CH]C1CCC(Cl)CC1 + hydrogen atom ([H]),3.996
C-H,NCC1CC[C](Cl)CC1 + hydrogen atom ([H]),4.190
C-H,NC[C]1CCC(Cl)CC1 + hydrogen atom ([H]),4.237
C-H,NCC1C[CH]C(Cl)CC1 + hydrogen atom ([H]),4.261
C-H,NCC1[CH]CC(Cl)CC1 + hydrogen atom ([H]),4.296
N-H,[NH]CC1CCC(Cl)CC1 + hydrogen atom ([H]),4.304

## O=C(O)C1CCC(C2CC2)CC1

bond,radicals formed,bond dissociation enthalpy (eV)
C-H,O=C(O)[C]1CCC(C2CC2)CC1 + hydrogen atom ([H]),3.939
C-C,O=[C]O + [CH]1CCC(C2CC2)CC1,3.995
C-H,O=C(O)C1CC[C](C2CC2)CC1 + hydrogen atom ([H]),4.185
C-C,O=C(O)C1CC[CH]CC1 + [CH]1CC1,4.276
C-H,O=C(O)C1C[CH]C(C2CC2)CC1 + hydrogen atom ([H]),4.309
C-H,O=C(O)C1[CH]CC(C2CC2)CC1 + hydrogen atom ([H]),4.335
C-H,O=C(O)C1CCC([C]2CC2)CC1 + hydrogen atom ([H]),4.619
C-H,O=C(O)C1CCC(C2[CH]C2)CC1 + hydrogen atom ([H]),4.719
O-H,[O]C(=O)C1CCC(C2CC2)CC1 + hydrogen atom ([H]),4.726
C-O,O=[C]C1CCC(C2CC2)CC1 + hydroxyl radical ([OH]),4.730